## Heats of reaction, calculated (isolated molecules, 298.15 K, from a machine-learned potential, ±0.6 kcal/mol)

reaction: type; heat of reaction (kcal/mol); ΔG (kcal/mol)
COC(=O)CC(C)CCc1ccccc1 + chlorine (ClCl) -> COC(=O)CC(C)CCc1ccccc1Cl + hydrogen chloride (Cl): chlorination of the aromatic ring; -30.1; -29.3
COC(=O)CC(C)CF + methane (C) -> CCC(C)CF + methyl formate (COC=O): exchange of groups with methane; 10.5; 8.2
COC(=O)CC(C)CN(C)C + methane (C) -> CC(C)CN(C)C + methyl acetate (COC(C)=O): exchange of groups with methane; 4.1; 0.4
COCC(C)CBr + chlorine (ClCl) -> CC(CBr)COCCl + hydrogen chloride (Cl): chlorination of a saturated carbon; -32.5; -31.6
COCC(C)CC(C)(C)C + chlorine (ClCl) -> COCC(C)(Cl)CC(C)(C)C + hydrogen chloride (Cl): chlorination of a saturated carbon; -30.5; -28.9
COCC(C)CC(C)=O + methylamine (CN) -> CN=C(C)CC(C)COC + water (O): imine formation with methylamine; 0.4; 0.9
COCC(C)CC(C)C + chlorine (ClCl) -> COCC(CCl)CC(C)C + hydrogen chloride (Cl): chlorination of a saturated carbon; -28.2; -27.4
COCC(C)CCO + chlorine (ClCl) -> COCC(C)C(Cl)CO + hydrogen chloride (Cl): chlorination of a saturated carbon; -30.4; -29.4